Isomers (computed, isolated molecules, 298.15 K, machine-learned potential, ±0.9 kJ/mol):

C8H15NO4S

isomer: relative enthalpy (kJ/mol)
CC(=O)NCC(=O)O[C@H](C)C[S@](C)=O: 1.3
CC(=O)NCC(=O)O[C@H](C)C[S@@](C)=O: 0.0

C14H18N2S

c1ccc(C[C@]23NCS[C@@H]2[C@H]2CC[C@H]2N3)cc1: 54.2
c1ccc(C[C@]23NCS[C@H]2[C@H]2CC[C@H]2N3)cc1: 2.3
c1ccc(C[C@]23NCS[C@H]2[C@@H]2CC[C@@H]2N3)cc1: 0.0

C9H10BrN

Br[N@]1C[C@@H]1Cc1ccccc1: 0.0
Br[N@]1C[C@H]1Cc1ccccc1: 0.0

C6H9F3S

CSC/C=C\CC(F)(F)F: 6.5
CSC/C=C/CC(F)(F)F: 0.0

C7H10ClNO2

C=C[C@H](CC(=O)O)N/C=C/Cl: 12.9
C=C[C@H](CC(=O)O)N/C=C\Cl: 0.0

C5H6FN

C#CC/C=N\CF: 16.6
C#CC/C=N/CF: 0.0